**Electron affinities of radicals, calculated (gas phase, 298.15 K, ±0.5 kcal/mol)**

{"radical": "[CH2]C(=O)C1COC1=O", "anion": "[CH2-]C(=O)C1COC1=O", "electron_affinity_kcal_per_mol": 55.7}
{"radical": "CC(=O)[C]1COC1=O", "anion": "CC(=O)[C-]1COC1=O", "electron_affinity_kcal_per_mol": 70.9}
{"radical": "c1cnc2c(n1)CC[N]2", "anion": "c1cnc2c(n1)CC[N-]2", "electron_affinity_kcal_per_mol": 47.7}
{"radical": "N#CC1=CN=N[N]1", "anion": "N#Cc1cnn[n-]1", "electron_affinity_kcal_per_mol": 101.7}
{"radical": "[CH2]C(=O)NCC(C)C", "anion": "[CH2-]C(=O)NCC(C)C", "electron_affinity_kcal_per_mol": 34.7}
{"radical": "CC(=O)[N]CC(C)C", "anion": "CC(=O)[N-]CC(C)C", "electron_affinity_kcal_per_mol": 61.1}